**Calculated conformers of NS(=O)(=O)c1nncnc1OC(F)(F)F (gas phase, atoms numbered as in the SMILES, hydrogens last, from a machine-learned potential, ±0.1 kcal/mol)**

conformer: shape | energy above the lowest (kcal/mol)
- 1: H16-N1-S2-O3 -46°; N1-S2-C5-N6 2°; N9-C10-O11-C12 -3°; C10-O11-C12-F13 63° | 0.00
- 2: H16-N1-S2-O3 -2°; N1-S2-C5-N6 123°; N9-C10-O11-C12 3°; C10-O11-C12-F13 179° | 2.40